Enthalpies of homolysis, computed (gas phase, 298.15 K, from a machine-learned potential, ±0.02 eV):

CC(=O)c1ccc(-c2ccccc2)cc1

| bond | radicals formed | enthalpy of homolysis (eV) |
| --- | --- | --- |
| C-C | CC(=O)c1cc[c]cc1 + [c]1ccccc1 | 5.131 |
| C-H | CC(=O)c1ccc(-c2cc[c]cc2)cc1 + [H] | 4.900 |
| C-H | CC(=O)c1ccc(-c2c[c]ccc2)cc1 + [H] | 4.886 |
| C-H | CC(=O)c1c[c]c(-c2ccccc2)cc1 + [H] | 4.878 |
| C-H | CC(=O)c1ccc(-c2[c]cccc2)cc1 + [H] | 4.877 |
| C-H | CC(=O)c1[c]cc(-c2ccccc2)cc1 + [H] | 4.845 |
| C-C | C[C]=O + [c]1ccc(-c2ccccc2)cc1 | 4.266 |
| C-H | [CH2]C(=O)c1ccc(-c2ccccc2)cc1 + [H] | 4.191 |
| C-C | [CH3] + O=[C]c1ccc(-c2ccccc2)cc1 | 3.681 |

C=CCOC(=O)CC(F)F

| bond | radicals formed | enthalpy of homolysis (eV) |
| --- | --- | --- |
| C-F | C=CCOC(=O)C[CH]F + [F] | 5.257 |
| C-H | [CH]=CCOC(=O)CC(F)F + [H] | 4.843 |
| C-H | C=[C]COC(=O)CC(F)F + [H] | 4.763 |
| C-H | C=CCOC(=O)C[C](F)F + [H] | 4.477 |
| C-O | C=CC[O] + O=[C]CC(F)F | 4.402 |
| C-C | [CH]=C + [CH2]OC(=O)CC(F)F | 4.332 |
| C-H | C=CCOC(=O)[CH]C(F)F + [H] | 4.264 |
| C-C | C=CCO[C]=O + [CH2]C(F)F | 4.085 |
| C-C | [CH2]C(=O)OCC=C + F[CH]F | 3.932 |
| C-H | C=C[CH]OC(=O)CC(F)F + [H] | 3.636 |
| C-O | [CH2]C=C + [O]C(=O)CC(F)F | 3.300 |

COc1ccc(CC(C)OC(C)=O)cc1

| bond | radicals formed | enthalpy of homolysis (eV) |
| --- | --- | --- |
| C-H | COc1[c]cc(CC(C)OC(C)=O)cc1 + [H] | 4.876 |
| C-H | COc1c[c]c(CC(C)OC(C)=O)cc1 + [H] | 4.873 |
| C-C | COc1cc[c]cc1 + [CH2]C(C)OC(C)=O | 4.567 |
| C-H | [CH2]C(Cc1ccc(OC)cc1)OC(C)=O + [H] | 4.478 |
| C-O | C[O] + CC(=O)OC(C)Cc1cc[c]cc1 | 4.411 |
| C-O | COc1ccc(CC(C)[O])cc1 + C[C]=O | 4.393 |
| C-H | COc1ccc(C[C](C)OC(C)=O)cc1 + [H] | 4.303 |
| C-H | [CH2]C(=O)OC(C)Cc1ccc(OC)cc1 + [H] | 4.270 |
| C-H | [CH2]Oc1ccc(CC(C)OC(C)=O)cc1 + [H] | 4.228 |
| C-C | COc1ccc(CC(C)O[C]=O)cc1 + [CH3] | 4.066 |
| C-O | C[CH]Cc1ccc(OC)cc1 + CC([O])=O | 3.963 |
| C-C | COc1ccc(C[CH]OC(C)=O)cc1 + [CH3] | 3.938 |
| C-H | COc1ccc([CH]C(C)OC(C)=O)cc1 + [H] | 3.871 |
| C-C | [CH2]c1ccc(OC)cc1 + C[CH]OC(C)=O | 3.354 |
| C-O | [CH3] + CC(=O)OC(C)Cc1ccc([O])cc1 | 2.774 |

C=Cc1cc(CN)no1

| bond | radicals formed | enthalpy of homolysis (eV) |
| --- | --- | --- |
| C-C | [CH]=C + NCc1c[c]on1 | 5.382 |
| C-H | C=Cc1[c]c(CN)no1 + [H] | 5.258 |
| C-H | [CH]=Cc1cc(CN)no1 + [H] | 4.894 |
| C-H | C=[C]c1cc(CN)no1 + [H] | 4.593 |
| C-C | C=Cc1c[c]no1 + [CH2]N | 4.403 |
| N-H | C=Cc1cc(C[NH])no1 + [H] | 4.361 |
| C-H | C=Cc1cc([CH]N)no1 + [H] | 3.618 |
| C-N | [CH2]c1cc(C=C)on1 + [NH2] | 3.311 |

CC(=O)NCC(=O)CBr

| bond | radicals formed | enthalpy of homolysis (eV) |
| --- | --- | --- |
| N-H | CC(=O)[N]CC(=O)CBr + [H] | 4.712 |
| C-H | [CH2]C(=O)NCC(=O)CBr + [H] | 4.273 |
| C-N | C[C]=O + [NH]CC(=O)CBr | 4.203 |
| C-H | CC(=O)NCC(=O)[CH]Br + [H] | 3.942 |
| C-N | CC([NH])=O + [CH2]C(=O)CBr | 3.895 |
| C-C | [CH3] + O=[C]NCC(=O)CBr | 3.874 |
| C-C | CC(=O)NC[C]=O + [CH2]Br | 3.590 |
| C-H | CC(=O)N[CH]C(=O)CBr + [H] | 3.465 |
| C-C | [CH2]NC(C)=O + O=[C]CBr | 3.347 |
| C-Br | [CH2]C(=O)CNC(C)=O + [Br] | 2.657 |

CC(=O)OCC=NCF

| bond | radicals formed | enthalpy of homolysis (eV) |
| --- | --- | --- |
| C-F | [CH2]N=CCOC(C)=O + [F] | 4.542 |
| C-O | C[C]=O + [O]CC=NCF | 4.340 |
| C-H | CC(=O)OC[C]=NCF + [H] | 4.332 |
| C-H | [CH2]C(=O)OCC=NCF + [H] | 4.284 |
| C-C | [CH3] + O=[C]OCC=NCF | 4.143 |
| C-C | [CH2]OC(C)=O + [CH]=NCF | 3.952 |
| C-H | CC(=O)O[CH]C=NCF + [H] | 3.737 |
| C-H | CC(=O)OCC=N[CH]F + [H] | 3.714 |
| C-N | CC(=O)OCC=[N] + [CH2]F | 3.550 |
| C-O | CC([O])=O + [CH2]C=NCF | 3.308 |